Isomers (computed, gas phase, 298.15 K):

**C12H14ClN5O3S (±4 kJ/mol)**

isomer: enthalpy above the lowest of these (kJ/mol)
- C#Cn1nnc(/C(=N\CC(C)(C)[C@H]2CO[C@@H](Cl)S2)C(=O)O)n1: 226.2
- CS(=O)(=O)c1nc(OCc2ccc(NN)nc2)cnc1CCl: 0.0

**C10H9F3OS2 (±3 kJ/mol)**

- FC(F)(F)c1ccc(COC(=S)CS)cc1: 0.0
- FC(F)(F)Oc1ccccc1S[C@H]1CCS1: 38.1

**C13H22OS (±1 kJ/mol)**

- C1CC[C@H]2CC[C@H]3CSCO[C@H]3[C@H]2CC1: 13.1
- C1CC[C@H]2CC[C@H]3CSCO[C@H]3[C@@H]2CC1: 0.0
- C1CC[C@H]2CC[C@H]3CSCO[C@@H]3[C@@H]2CC1: 6.1
- C1CC[C@H]2CC[C@H]3CSCO[C@@H]3[C@H]2CC1: 8.3